## Isomers (computed, gas phase, 298.15 K, ±1.3 kJ/mol)

### C4H6F3NO

isomer	ΔH relative to the lowest isomer listed (kJ/mol)
CC(=N)OCC(F)(F)F	0.0
FC(F)(F)O[C@H]1CCN1	75.7
N[C@H](C=O)CC(F)(F)F	5.1

### C13H21N5O3S

isomer	ΔH relative to the lowest isomer listed (kJ/mol)
N[C@H]1[C@H](CC(=O)c2cnccn2)C[C@@H](S(N)(=O)=O)CC[C@@H]1N	2.3
N[C@H]1[C@H](CC(=O)c2cnccn2)C[C@H](S(N)(=O)=O)CC[C@H]1N	14.3
N[C@H]1[C@H](CC(=O)c2cnccn2)C[C@H](S(N)(=O)=O)CC[C@@H]1N	8.6
N[C@H]1[C@@H](CC(=O)c2cnccn2)C[C@H](S(N)(=O)=O)CC[C@H]1N	0.0

### C6H12BClO2S

isomer	ΔH relative to the lowest isomer listed (kJ/mol)
CS[C@H]1C[C@@H]1[C@H](CCl)B(O)O	0.0
CS[C@H]1C[C@H]1[C@@H](CCl)B(O)O	9.7
CS[C@H]1C[C@@H]1[C@@H](CCl)B(O)O	0.2
CS[C@H]1C[C@H]1[C@H](CCl)B(O)O	5.6

### C14H18N3OP

isomer	ΔH relative to the lowest isomer listed (kJ/mol)
CP(C)[C@H]1CC[C@@H](/N=C/c2ccc3nc[nH]c3c2)O1	0.0
CP(C)[C@H]1CC[C@H](/N=C\c2ccc3nc[nH]c3c2)O1	26.4
CP(C)[C@H]1CC[C@@H](/N=C\c2ccc3nc[nH]c3c2)O1	22.2
CP(C)[C@H]1CC[C@H](/N=C/c2ccc3nc[nH]c3c2)O1	1.9